Conformers of C#C/C=C/C=C\C(C)(C)C (calculated, gas phase, atoms numbered as in the SMILES, hydrogens last, ±0.4 kJ/mol)

conformer	shape	energy above the lowest (kJ/mol)
1	C3-C4-C5-C6 -180°; C5-C6-C7-C8 -62°	0.0
2	C3-C4-C5-C6 -180°; C5-C6-C7-C8 0°	1.3
3	C3-C4-C5-C6 -56°; C5-C6-C7-C8 -141°	20.2